# Reaction energies, calculated (gas phase, 298.15 K, ±0.03 eV)

| reaction | type | reaction enthalpy (eV) |
| --- | --- | --- |
| CC(C)CC(N)CN(C)C + chlorine, ClCl -> CC(CCl)CC(N)CN(C)C + hydrogen chloride, Cl | chlorination of a saturated carbon | -1.244 |
| CC(C)CC(N)CN(C)C + methane, C -> propane, CCC + CCC(N)CN(C)C | exchange of groups with methane | 0.180 |
| CC(C)CC(N)CN(C)C + methane, C -> CC(C)CCN + CCN(C)C | exchange of groups with methane | 0.325 |
| CC(C)CC(N)CN(C)C + chlorine, ClCl -> CC(C)CC(N)C(Cl)N(C)C + hydrogen chloride, Cl | chlorination of a saturated carbon | -1.548 |
| CC(C)CC(N)CS(C)(=O)=O + chlorine, ClCl -> CC(C)CC(N)C(Cl)S(C)(=O)=O + hydrogen chloride, Cl | chlorination of a saturated carbon | -1.096 |
| CC(C)CC(N)CS(C)(=O)=O + methane, C -> CC(C)CC(C)N + dimethyl sulfone, CS(C)(=O)=O | exchange of groups with methane | 0.160 |
| CC(C)CC(N)CS(C)(=O)=O + methane, C -> CC(C)CCN + CCS(C)(=O)=O | exchange of groups with methane | 0.275 |
| CC(C)CC(N)CS(C)(=O)=O + chlorine, ClCl -> CC(C)CC(N)(Cl)CS(C)(=O)=O + hydrogen chloride, Cl | chlorination of a saturated carbon | -1.402 |
| CC(C)CC(N)C[N+](=O)[O-] + chlorine, ClCl -> CC(C)CC(N)C(Cl)[N+](=O)[O-] + hydrogen chloride, Cl | chlorination of a saturated carbon | -1.135 |
| CC(C)CC(N)C[N+](=O)[O-] + methane, C -> CC(C)CCN + CC[N+](=O)[O-] | exchange of groups with methane | 0.269 |
| CC(C)CC(N)C[N+](=O)[O-] + methane, C -> propane, CCC + CCC(N)C[N+](=O)[O-] | exchange of groups with methane | 0.183 |
| CC(C)CC(N)C[N+](=O)[O-] + 3 hydrogen, [H][H] -> CC(C)CC(N)CN + 2 water, O | reduction of the nitro group with hydrogen | -4.456 |
| CC(C)CC(N)C[N+](=O)[O-] + chlorine, ClCl -> CC(C)(Cl)CC(N)C[N+](=O)[O-] + hydrogen chloride, Cl | chlorination of a saturated carbon | -1.406 |
| CCC(N)CBr + hydrogen chloride, Cl -> CCC(N)CCl + hydrogen bromide, Br | exchange of bromine for chlorine | 0.095 |
| CCC(N)CBr + methane, C -> bromoethane, CCBr + CCCN | exchange of groups with methane | 0.287 |
| CCC(N)CBr + ammonia, N -> CCC(N)CN + hydrogen bromide, Br | exchange of bromine for amino | 0.258 |
| CCC(N)CBr + chlorine, ClCl -> NC(CBr)CCCl + hydrogen chloride, Cl | chlorination of a saturated carbon | -1.250 |
| CCC(N)CBr -> C=C(N)CC + hydrogen bromide, Br | loss of hydrogen bromide | 0.507 |
| CCC(N)CBr + methane, C -> ethane, CC + CC(N)CBr | exchange of groups with methane | 0.104 |
| CCC(N)CBr + chlorine, ClCl -> CC(Cl)C(N)CBr + hydrogen chloride, Cl | chlorination of a saturated carbon | -1.360 |
| CCC(N)CC#N + water, O -> CCC(N)CC(N)=O | addition of water to the C≡N bond | -0.790 |
| CCC(N)CC#N + methane, C -> propane, CCC + N#CCCN | exchange of groups with methane | 0.267 |
| CCC(N)CC#N + chlorine, ClCl -> CCC(N)(Cl)CC#N + hydrogen chloride, Cl | chlorination of a saturated carbon | -1.511 |
| CCC(N)CC#N + chlorine, ClCl -> N#CCC(N)CCCl + hydrogen chloride, Cl | chlorination of a saturated carbon | -1.263 |
| CCC(N)CC(C)(C)C + methane, C -> ethane, CC + CC(N)CC(C)(C)C | exchange of groups with methane | 0.104 |
| CCC(N)CC(C)(C)C + chlorine, ClCl -> CCC(N)(Cl)CC(C)(C)C + hydrogen chloride, Cl | chlorination of a saturated carbon | -1.500 |
| CCC(N)CC(C)(C)C + chlorine, ClCl -> CC(C)(C)CC(N)CCCl + hydrogen chloride, Cl | chlorination of a saturated carbon | -1.260 |